**Deprotonation enthalpy by substituent (calculated, isolated molecules, 298.15 K, machine-learned potential, ±2 kJ/mol)**

substituent: molecule, product, deprotonation enthalpy (kJ/mol)
nitro: CC(=O)CC(C)C[N+](=O)[O-], CC(=O)CC(C)[CH-][N+](=O)[O-], 1464
formyl: CC(=O)CC(C)CC=O, CC(=O)CC(C)[CH-]C=O, 1499
carboxy: CC(=O)CC(C)CC(=O)O, CC(=O)CC(C)[CH-]C(=O)O, 1512
methoxycarbonyl: COC(=O)CC(C)CC(C)=O, COC(=O)[CH-]C(C)CC(C)=O, 1527
methylsulfonyl: CC(=O)CC(C)CS(C)(=O)=O, CC(=O)CC(C)[CH-]S(C)(=O)=O, 1532
carbamoyl: CC(=O)CC(C)CC(N)=O, CC(=O)CC(C)[CH-]C(N)=O, 1538
cyano: CC(=O)CC(C)CC#N, CC(=O)CC(C)[CH-]C#N, 1551

nitro: CC(C)(C=O)C[N+](=O)[O-], CC(C)(C=O)[CH-][N+](=O)[O-], 1446
acetyl: CC(=O)CC(C)(C)C=O, CC(=O)[CH-]C(C)(C)C=O, 1486
formyl: CC(C)(C=O)CC=O, CC(C)(C=O)[CH-]C=O, 1493
carboxy: CC(C)(C=O)CC(=O)O, CC(C)(C=O)[CH-]C(=O)O, 1493
methylsulfonyl: CC(C)(C=O)CS(C)(=O)=O, CC(C)(C=O)[CH-]S(C)(=O)=O, 1501
methoxycarbonyl: COC(=O)CC(C)(C)C=O, COC(=O)[CH-]C(C)(C)C=O, 1504
cyano: CC(C)(C=O)CC#N, CC(C)(C=O)[CH-]C#N, 1508
carbamoyl: CC(C)(C=O)CC(N)=O, CC(C)(C=O)[CH-]C(N)=O, 1523